**Computed reaction enthalpies from bond strengths (gas phase, 298.15 K, bond dissociation enthalpies in kcal/mol, ±0.5 kcal/mol)**

C=CC1NC1C#N + hydrogen sulfide, S → C=CC1NC1S + hydrogen cyanide, C#N
Broken: C-C in C=CC1NC1C#N 124.3, S-H in hydrogen sulfide, S 90.9
Formed: C-S in C=CC1NC1S 81.2, C-H in hydrogen cyanide, C#N 126.3
ΔH = 215.2 - 207.5 = 7.7 kcal/mol

C=CC1NC1CO + chloromethane, CCl → propene, C=CC + OCC1NC1Cl
Broken: C-C in C=CC1NC1CO 107.1, C-Cl in chloromethane, CCl 83.6
Formed: C-C in propene, C=CC 101.1, C-Cl in OCC1NC1Cl 90.2
ΔH = 190.7 - 191.3 = -0.6 kcal/mol